## Effects of one substituent, computed (isolated molecules, 298.15 K, from a machine-learned potential, ±2 kJ/mol)

### Bond dissociation enthalpy

| substituent | molecule | product | bond dissociation enthalpy (kJ/mol) |
| --- | --- | --- | --- |
| diazomethyl | [N-]=[N+]=CCCCBr | [CH2]C=[N+]=[N-] + [CH2]CBr | 291 |
| vinyl | C=CCCCBr | [CH2]C=C + [CH2]CBr | 307 |
| isopropenyl | C=C(C)CCCBr | [CH2]C(=C)C + [CH2]CBr | 313 |
| 4-methoxyphenyl | COc1ccc(CCCBr)cc1 | [CH2]c1ccc(OC)cc1 + [CH2]CBr | 318 |
| 4-(trifluoromethyl)phenyl | FC(F)(F)c1ccc(CCCBr)cc1 | [CH2]c1ccc(C(F)(F)F)cc1 + [CH2]CBr | 320 |
| phenyl | BrCCCc1ccccc1 | [CH2]CBr + [CH2]c1ccccc1 | 320 |
| ethynyl | C#CCCCBr | C#C[CH2] + [CH2]CBr | 323 |
| 4-pyridyl | BrCCCc1ccncc1 | [CH2]CBr + [CH2]c1ccncc1 | 323 |
| dimethylamino | CN(C)CCCBr | [CH2]N(C)C + [CH2]CBr | 334 |
| azido | [N-]=[N+]=NCCCBr | [CH2]N=[N+]=[N-] + [CH2]CBr | 334 |
| methylthio | CSCCCBr | [CH2]SC + [CH2]CBr | 335 |
| amino | NCCCBr | [CH2]N + [CH2]CBr | 338 |
| cyano | N#CCCCBr | [CH2]C#N + [CH2]CBr | 340 |
| mercapto | SCCCBr | [CH2]S + [CH2]CBr | 343 |
| dimethylphosphino | CP(C)CCCBr | [CH2]P(C)C + [CH2]CBr | 344 |
| acetamido | CC(=O)NCCCBr | [CH2]NC(C)=O + [CH2]CBr | 345 |
| acetyl | CC(=O)CCCBr | [CH2]C(C)=O + [CH2]CBr | 348 |
| silyl | [SiH3]CCCBr | [CH2][SiH3] + [CH2]CBr | 354 |
| trimethylsilyl | C[Si](C)(C)CCCBr | [CH2][Si](C)(C)C + [CH2]CBr | 355 |
| methoxycarbonyl | COC(=O)CCCBr | [CH2]C(=O)OC + [CH2]CBr | 355 |
| cyclopropyl | BrCCCC1CC1 | [CH2]CBr + [CH2]C1CC1 | 356 |
| hydroxy | OCCCBr | [CH2]O + [CH2]CBr | 356 |
| methoxy | COCCCBr | [CH2]OC + [CH2]CBr | 357 |
| carbamoyl | NC(=O)CCCBr | [CH2]C(N)=O + [CH2]CBr | 358 |
| cyclobutyl | BrCCCC1CCC1 | [CH2]CBr + [CH2]C1CCC1 | 362 |
| methyl | CCCCBr | [CH2]C + [CH2]CBr | 363 |
| isopropyl | CC(C)CCCBr | [CH2]C(C)C + [CH2]CBr | 364 |
| ethyl | CCCCCBr | [CH2]CC + [CH2]CBr | 365 |
| 2-hydroxyethyl | OCCCCCBr | [CH2]CCO + [CH2]CBr | 366 |
| allyl | C=CCCCCBr | [CH2]CC=C + [CH2]CBr | 367 |
| H | CCCBr | [CH3] + [CH2]CBr | 367 |
| hydroxymethyl | OCCCCBr | [CH2]CO + [CH2]CBr | 368 |
| aminomethyl | NCCCCBr | [CH2]CN + [CH2]CBr | 368 |
| benzyl | BrCCCCc1ccccc1 | [CH2]CBr + [CH2]Cc1ccccc1 | 368 |
| dimethylphosphoryl | CP(C)(=O)CCCBr | [CH2]P(C)(C)=O + [CH2]CBr | 368 |
| nitro | O=[N+]([O-])CCCBr | [CH2][N+](=O)[O-] + [CH2]CBr | 368 |
| methylsulfinyl | CS(=O)CCCBr | [CH2]S(C)=O + [CH2]CBr | 369 |
| fluoromethyl | FCCCCBr | [CH2]CF + [CH2]CBr | 370 |
| trifluoromethyl | FC(F)(F)CCCBr | [CH2]C(F)(F)F + [CH2]CBr | 379 |
| methylsulfonyl | CS(=O)(=O)CCCBr | [CH2]S(C)(=O)=O + [CH2]CBr | 380 |

| substituent | molecule | product | bond dissociation enthalpy (kJ/mol) |
| --- | --- | --- | --- |
| 2-thienyl | CSc1cccc(Cc2cccs2)c1 | CSc1cccc([CH]c2cccs2)c1 + [H] | 330 |
| cyano | CSc1cccc(CC#N)c1 | CSc1cccc([CH]C#N)c1 + [H] | 343 |
| 4-aminophenyl | CSc1cccc(Cc2ccc(N)cc2)c1 | CSc1cccc([CH]c2ccc(N)cc2)c1 + [H] | 344 |
| hydroxy | CSc1cccc(CO)c1 | CSc1cccc([CH]O)c1 + [H] | 348 |
| phenyl | CSc1cccc(Cc2ccccc2)c1 | CSc1cccc([CH]c2ccccc2)c1 + [H] | 348 |
| mercapto | CSc1cccc(CS)c1 | CSc1cccc([CH]S)c1 + [H] | 356 |
| ethyl | CCCc1cccc(SC)c1 | CC[CH]c1cccc(SC)c1 + [H] | 368 |
| H | CSc1cccc(C)c1 | [CH2]c1cccc(SC)c1 + [H] | 371 |
| carboxymethyl | CSc1cccc(CCC(=O)O)c1 | CSc1cccc([CH]CC(=O)O)c1 + [H] | 371 |
| oxiranyl | CSc1cccc(CC2CO2)c1 | CSc1cccc([CH]C2CO2)c1 + [H] | 373 |
| fluoromethyl | CSc1cccc(CCF)c1 | CSc1cccc([CH]CF)c1 + [H] | 374 |
| chloromethyl | CSc1cccc(CCCl)c1 | CSc1cccc([CH]CCl)c1 + [H] | 374 |
| allyl | C=CCCc1cccc(SC)c1 | C=CC[CH]c1cccc(SC)c1 + [H] | 374 |
| propargyl | C#CCCc1cccc(SC)c1 | C#CC[CH]c1cccc(SC)c1 + [H] | 375 |
| benzyl | CSc1cccc(CCc2ccccc2)c1 | CSc1cccc([CH]Cc2ccccc2)c1 + [H] | 379 |
| methylsulfonyl | CSc1cccc(CS(C)(=O)=O)c1 | CSc1cccc([CH]S(C)(=O)=O)c1 + [H] | 387 |

### Deprotonation enthalpy

| substituent | molecule | product | deprotonation enthalpy (kJ/mol) |
| --- | --- | --- | --- |
| nitro | O=[N+]([O-])CCc1cccc(F)c1 | O=[N+]([O-])[CH-]Cc1cccc(F)c1 | 1461 |
| formyl | O=CCCc1cccc(F)c1 | O=C[CH-]Cc1cccc(F)c1 | 1487 |
| acetyl | CC(=O)CCc1cccc(F)c1 | CC(=O)[CH-]Cc1cccc(F)c1 | 1499 |
| carboxy | O=C(O)CCc1cccc(F)c1 | O=C(O)[CH-]Cc1cccc(F)c1 | 1511 |
| methylsulfonyl | CS(=O)(=O)CCc1cccc(F)c1 | CS(=O)(=O)[CH-]Cc1cccc(F)c1 | 1519 |
| methoxycarbonyl | COC(=O)CCc1cccc(F)c1 | COC(=O)[CH-]Cc1cccc(F)c1 | 1524 |
| carbamoyl | NC(=O)CCc1cccc(F)c1 | NC(=O)[CH-]Cc1cccc(F)c1 | 1535 |
| cyano | N#CCCc1cccc(F)c1 | N#C[CH-]Cc1cccc(F)c1 | 1536 |